A distorted molecule, calculated positions (Å), displacements from the relaxed shape (Å), forces (eV/Å, ±0.009) and work on the way back, half of force times distance (eV). Atoms in the order of the SMILES, hydrogens last

## COC[C@@H](F)c1ccc(C#N)cc1

atom x y z dx dy dz Fx Fy Fz work
C1 -2.398 1.704 1.866 0.000 0.000 0.000 -0.028 0.027 -0.001 0.000
O2 -1.721 0.531 1.470 0.000 0.000 0.000 -0.018 -0.043 -0.054 0.000
C3 -2.154 0.083 0.212 0.000 0.000 0.000 -0.351 0.031 0.065 0.000
C4 -1.335 -1.146 -0.144 0.000 0.000 0.000 -3.763 -0.937 2.324 0.000
F5 -1.906 -1.687 -1.287 0.000 0.000 0.000 0.791 0.196 0.040 0.000
C6 0.018 -0.870 -0.135 -0.094 -0.039 0.259 3.456 1.294 -11.666 1.698
C7 0.983 -0.687 0.685 0.000 0.000 0.000 1.017 -0.104 5.316 0.000
C8 2.310 -0.350 0.473 0.000 0.000 0.000 1.079 0.335 -1.305 0.000
C9 2.776 -0.159 -0.829 0.000 0.000 0.000 0.277 -0.005 1.426 0.000
C10 4.149 0.193 -1.050 0.000 0.000 0.000 -0.055 -0.013 0.076 0.000
N11 5.257 0.482 -1.221 0.000 0.000 0.000 0.043 0.006 -0.031 0.000
C12 1.910 -0.309 -1.913 0.000 0.000 0.000 -1.719 -0.425 -0.132 0.000
C13 0.581 -0.642 -1.692 0.000 0.000 0.000 -0.361 -0.181 3.032 0.000
H14 -2.225 2.514 1.152 0.000 0.000 0.000 0.003 -0.008 0.004 0.000
H15 -2.007 1.991 2.837 0.000 0.000 0.000 0.004 -0.009 -0.001 0.000
H16 -3.475 1.528 1.946 0.000 0.000 0.000 0.015 0.000 -0.002 0.000
H17 -2.009 0.854 -0.554 0.000 0.000 0.000 0.046 -0.009 -0.030 0.000
H18 -3.213 -0.194 0.233 0.000 0.000 0.000 -0.004 0.037 -0.003 0.000
H19 -1.430 -1.883 0.654 0.000 0.000 0.000 -0.877 -0.232 0.142 0.000
H20 0.616 -0.827 1.692 0.000 0.000 0.000 0.672 0.122 0.763 0.000
H21 2.988 -0.234 1.306 0.000 0.000 0.000 -0.096 -0.025 -0.007 0.000
H22 2.281 -0.165 -2.917 0.000 0.000 0.000 -0.044 -0.014 -0.055 0.000
H23 -0.092 -0.768 -2.526 0.000 0.000 0.000 -0.084 -0.044 0.101 0.000

Sum of the work: 1.698 eV. Energy above the relaxed shape: 1.952 eV